Computed conformers of O=C(CCC(=O)c1ccc([N+](=O)[O-])cc1)B(O)O (isolated molecules, atoms numbered as in the SMILES, hydrogens last, machine-learned potential, ±0.4 kJ/mol)

conformer	shape	ΔE (kJ/mol)
1	O1-C2-C3-C4 1°; C2-C3-C4-C5 -177°; C3-C4-C5-O6 0°; C4-C5-C7-C8 -177°; C9-C10-N11-O12 -180°; hydrogen bond O17-H···O1 2.28 Å	0.00
2	O1-C2-C3-C4 -111°; C2-C3-C4-C5 -174°; C3-C4-C5-O6 3°; C4-C5-C7-C8 -180°; C9-C10-N11-O12 2°; hydrogen bond O18-H···O1 2.26 Å	5.85
3	O1-C2-C3-C4 91°; C2-C3-C4-C5 62°; C3-C4-C5-O6 -91°; C4-C5-C7-C8 178°; C9-C10-N11-O12 -179°	10.74
4	O1-C2-C3-C4 -79°; C2-C3-C4-C5 -70°; C3-C4-C5-O6 -93°; C4-C5-C7-C8 16°; C9-C10-N11-O12 -180°	10.97
5	O1-C2-C3-C4 26°; C2-C3-C4-C5 67°; C3-C4-C5-O6 1°; C4-C5-C7-C8 -179°; C9-C10-N11-O12 0°	27.38